# Geometry (calculated, isolated molecules, Å, at the energy minimum)

44
C15H20FN7O
N -1.94 6.88 1.61
H -0.42 -2.09 1.69
H 0.94 -1.07 -2.89
H -0.44 -3.48 -0.21
C -0.88 0.51 0.95
N 1.06 -3.74 -2.28
C 1.67 -4.95 -1.73
C 0.25 -1.76 0.89
N -2.40 7.20 2.78
C 0.50 -2.96 -0.03
C 1.60 -3.48 -3.62
H 2.72 -4.80 -1.46
C -1.64 3.22 2.01
H 1.17 -3.66 0.46
N -0.83 1.70 0.27
N -1.22 5.29 0.10
C 1.52 -1.23 1.54
H -1.44 -1.12 -0.26
C -2.60 6.20 3.69
O -1.24 0.38 2.10
H 1.61 -5.73 -2.48
H -2.99 6.54 4.65
H -1.80 2.45 2.75
H -0.60 3.82 -1.15
H 2.03 -2.03 2.09
C -0.49 -0.69 0.09
H 1.28 -0.44 2.26
C 1.07 -2.62 -1.41
N 0.24 -0.29 -1.11
H 2.24 -0.84 0.82
H 1.51 -4.39 -4.20
C -1.91 4.58 2.32
N -2.39 4.92 3.54
C -1.16 2.95 0.76
H 1.03 -2.71 -4.12
C -1.69 5.57 1.35
C -0.97 4.04 -0.16
H 1.12 -5.30 -0.86
C 0.38 -1.41 -2.03
F 2.42 -2.18 -1.18
H -0.52 1.61 -0.69
H -0.62 -1.71 -2.37
H 1.18 0.00 -0.84
H 2.65 -3.18 -3.59
SMILES: C[C@@H]1C[C@@](F)(N(C)C)CN[C@@H]1C(=O)Nc1cnc2nncnc2c1

44
C15H20FN7O
H 4.65 0.89 -4.07
N -7.09 1.11 1.56
H -3.02 -0.68 2.63
C 1.66 -0.95 0.62
N -5.60 -0.53 3.24
C -3.61 -0.04 1.99
H 1.02 1.07 0.90
H 4.71 -1.74 -2.61
H 3.46 0.19 0.31
C 1.60 0.87 -1.68
H 1.22 -1.88 0.23
C 2.92 -0.62 -0.18
O -0.88 -0.89 2.02
C -4.99 0.11 2.22
H 3.57 -1.50 -0.16
H 0.03 -0.35 -1.44
N -1.73 0.63 0.55
N 3.87 0.19 -2.28
H 2.44 -0.22 2.50
C -3.07 0.65 0.93
H 1.99 1.79 -1.24
C 2.07 -1.16 2.08
C -5.76 0.94 1.37
H 5.82 -0.36 -2.73
H -7.42 -0.79 4.15
C 4.97 -0.76 -2.19
C -6.88 -0.31 3.34
N -5.21 1.62 0.32
H 3.03 1.46 -3.75
C 3.68 0.60 -3.68
H -3.50 2.01 -0.70
C 0.63 0.16 0.43
C -0.72 -0.12 1.10
H 1.25 -1.51 2.69
H -1.46 1.15 -0.27
C 2.68 -0.20 -1.62
H 2.88 -1.89 2.13
N 0.39 0.48 -0.98
N -7.65 0.48 2.55
H 5.28 -0.90 -1.15
F 2.09 -1.34 -2.27
H 1.33 1.08 -2.71
H 3.29 -0.21 -4.30
C -3.93 1.47 0.13
SMILES: C[C@@H]1C[C@](F)(N(C)C)CN[C@H]1C(=O)Nc1cnc2nncnc2c1

23
C10H10FNO
C 0.20 0.34 1.09
O 0.93 -0.62 -2.94
N -0.84 0.73 -1.05
H 0.07 2.00 -2.48
F 0.33 -1.07 4.93
H -0.28 0.33 -4.38
H 2.33 0.02 3.73
C -0.93 -0.24 1.66
C -0.24 0.08 -3.33
C -0.68 1.20 -2.41
C -0.89 -0.72 2.96
H -1.76 -1.17 3.43
H 2.25 0.89 1.39
C 0.18 0.84 -0.29
H -0.70 -1.58 -1.97
H -1.63 1.59 -2.76
H 1.11 1.31 -0.65
C -0.32 -1.32 -2.95
C 0.29 -0.61 3.67
C 1.43 -0.04 3.14
C 1.37 0.44 1.83
H -0.40 -2.08 -3.72
H -1.84 -0.31 1.07
SMILES: Fc1ccc(/C=N/C[C@@H]2CO2)cc1

23
C10H10FNO
F -4.40 1.49 -0.11
H -4.19 -0.71 1.23
C 2.44 0.09 -1.29
H 2.60 0.25 -2.35
H 0.47 -1.38 2.18
H 0.48 -0.75 -1.38
H 0.09 1.31 -0.23
C -3.23 0.89 0.18
C 3.49 0.50 -0.37
H -2.03 -1.81 1.79
C -0.85 0.85 0.06
C -0.83 -0.35 0.78
C 0.43 -1.04 1.15
H 4.39 0.94 -0.76
H -2.09 2.41 -0.78
C 1.46 -1.02 -0.98
C -2.05 1.48 -0.24
N 1.44 -1.34 0.43
C -3.25 -0.29 0.91
C -2.04 -0.89 1.21
H 1.81 -1.91 -1.50
H 3.56 0.00 0.59
O 2.31 1.29 -0.54
SMILES: Fc1ccc(/C=N\C[C@@H]2CO2)cc1